Bond strengths (computed, isolated molecules, 298.15 K, from a machine-learned potential, ±2 kJ/mol)

CN(C)CSCc1ccc([N+](=O)[O-])cc1:

bond: radicals formed, bond dissociation enthalpy (kJ/mol)
- C-N: [CH3] + C[N]CSCc1ccc([N+](=O)[O-])cc1, 332.6
- C-N: C[N]C + [CH2]SCc1ccc([N+](=O)[O-])cc1, 315.6
- C-S: [CH2]N(C)C + O=[N+]([O-])c1ccc(C[S])cc1, 292.0
- C-S: CN(C)C[S] + [CH2]c1ccc([N+](=O)[O-])cc1, 259.2
- C-C: [CH2]SCN(C)C + O=[N+]([O-])c1cc[c]cc1, 409.4
- C-H: [CH2]N(C)CSCc1ccc([N+](=O)[O-])cc1 + [H], 388.8
- C-H: CN(C)[CH]SCc1ccc([N+](=O)[O-])cc1 + [H], 370.3
- C-H: CN(C)CS[CH]c1ccc([N+](=O)[O-])cc1 + [H], 350.2
- C-H: CN(C)CSCc1[c]cc([N+](=O)[O-])cc1 + [H], 476.3
- C-H: CN(C)CSCc1c[c]c([N+](=O)[O-])cc1 + [H], 482.5
- C-N: CN(C)CSCc1cc[c]cc1 + O=[N+][O-], 310.4

CS(=O)(=O)c1cc(-c2ccccc2)ccc1CN:

- C-S: [CH3] + NCc1ccc(-c2ccccc2)cc1[S](=O)=O, 300.3
- C-S: C[S](=O)=O + NCc1[c]cc(-c2ccccc2)cc1, 347.5
- C-C: CS(=O)(=O)c1c[c]ccc1CN + [c]1ccccc1, 498.3
- C-C: CS(=O)(=O)c1[c]ccc(-c2ccccc2)c1 + [CH2]N, 407.4
- C-N: [CH2]c1ccc(-c2ccccc2)cc1S(C)(=O)=O + [NH2], 307.7
- C-H: [CH2]S(=O)(=O)c1cc(-c2ccccc2)ccc1CN + [H], 435.3
- C-H: CS(=O)(=O)c1[c]c(-c2ccccc2)ccc1CN + [H], 477.1
- C-H: CS(=O)(=O)c1cc(-c2[c]cccc2)ccc1CN + [H], 470.1
- C-H: CS(=O)(=O)c1cc(-c2c[c]ccc2)ccc1CN + [H], 471.7
- C-H: CS(=O)(=O)c1cc(-c2cc[c]cc2)ccc1CN + [H], 473.2
- C-H: CS(=O)(=O)c1cc(-c2ccccc2)[c]cc1CN + [H], 470.8
- C-H: CS(=O)(=O)c1cc(-c2ccccc2)c[c]c1CN + [H], 471.2
- C-H: CS(=O)(=O)c1cc(-c2ccccc2)ccc1[CH]N + [H], 331.0
- N-H: CS(=O)(=O)c1cc(-c2ccccc2)ccc1C[NH] + [H], 423.5

CCc1cc(F)nc(N(C)C)c1:

- C-C: [CH3] + [CH2]c1cc(F)nc(N(C)C)c1, 332.7
- C-C: [CH2]C + CN(C)c1c[c]cc(F)n1, 430.7
- C-F: CCc1c[c]nc(N(C)C)c1 + [F], 530.4
- C-N: CCc1c[c]nc(F)c1 + C[N]C, 410.5
- C-N: CCc1cc(F)nc([N]C)c1 + [CH3], 309.4
- C-H: [CH2]Cc1cc(F)nc(N(C)C)c1 + [H], 426.0
- C-H: C[CH]c1cc(F)nc(N(C)C)c1 + [H], 371.2
- C-H: CCc1[c]c(F)nc(N(C)C)c1 + [H], 486.7
- C-H: [CH2]N(C)c1cc(CC)cc(F)n1 + [H], 379.9
- C-H: CCc1[c]c(N(C)C)nc(F)c1 + [H], 472.6

CC(=O)Nc1cccc(C=CCN)c1:

- C-C: [CH3] + NCC=Cc1cccc(N[C]=O)c1, 367.6
- C-N: C[C]=O + [NH]c1cccc(C=CCN)c1, 347.7
- C-N: CC([NH])=O + NCC=Cc1c[c]ccc1, 460.2
- C-C: CC(=O)Nc1c[c]ccc1 + [CH]=CCN, 489.8
- C-C: [CH]=Cc1cccc(NC(C)=O)c1 + [CH2]N, 392.9
- C-N: [CH2]C=Cc1cccc(NC(C)=O)c1 + [NH2], 278.4
- C-H: [CH2]C(=O)Nc1cccc(C=CCN)c1 + [H], 409.5
- N-H: CC(=O)[N]c1cccc(C=CCN)c1 + [H], 402.9
- C-H: CC(=O)Nc1[c]ccc(C=CCN)c1 + [H], 474.0
- C-H: CC(=O)Nc1c[c]cc(C=CCN)c1 + [H], 472.1
- C-H: CC(=O)Nc1cc[c]c(C=CCN)c1 + [H], 475.5
- C-H: CC(=O)Nc1cccc([C]=CCN)c1 + [H], 438.0
- C-H: CC(=O)Nc1cccc(C=[C]CN)c1 + [H], 455.3
- C-H: CC(=O)Nc1cccc(C=C[CH]N)c1 + [H], 306.8
- N-H: CC(=O)Nc1cccc(C=CC[NH])c1 + [H], 421.8
- C-H: CC(=O)Nc1[c]c(C=CCN)ccc1 + [H], 469.6

CN(C)c1nc([N+](=O)[O-])co1:

- C-N: [CH3] + C[N]c1nc([N+](=O)[O-])co1, 305.6
- C-N: C[N]C + O=[N+]([O-])c1co[c]n1, 467.2
- C-H: [CH2]N(C)c1nc([N+](=O)[O-])co1 + [H], 389.0
- C-H: CN(C)c1nc([N+](=O)[O-])[c]o1 + [H], 518.4
- C-N: CN(C)c1n[c]co1 + O=[N+][O-], 315.5

O=C(OCS)c1cccc(-c2ccccc2)c1:

- C-O: O=[C]c1cccc(-c2ccccc2)c1 + [O]CS, 417.8
- C-O: [O]C(=O)c1cccc(-c2ccccc2)c1 + [CH2]S, 348.0
- C-S: [CH2]OC(=O)c1cccc(-c2ccccc2)c1 + [SH], 311.0
- C-C: O=[C]OCS + [c]1cccc(-c2ccccc2)c1, 454.2
- C-C: O=C(OCS)c1c[c]ccc1 + [c]1ccccc1, 495.3
- C-H: O=C(O[CH]S)c1cccc(-c2ccccc2)c1 + [H], 404.0
- S-H: O=C(OC[S])c1cccc(-c2ccccc2)c1 + [H], 367.6
- C-H: O=C(OCS)c1[c]ccc(-c2ccccc2)c1 + [H], 477.5
- C-H: O=C(OCS)c1c[c]cc(-c2ccccc2)c1 + [H], 472.7
- C-H: O=C(OCS)c1cc[c]c(-c2ccccc2)c1 + [H], 471.4
- C-H: O=C(OCS)c1cccc(-c2[c]cccc2)c1 + [H], 470.4
- C-H: O=C(OCS)c1cccc(-c2c[c]ccc2)c1 + [H], 471.5
- C-H: O=C(OCS)c1cccc(-c2cc[c]cc2)c1 + [H], 472.9
- C-H: O=C(OCS)c1[c]c(-c2ccccc2)ccc1 + [H], 475.1